**Calculated conformers (isolated molecules, atoms numbered as in the SMILES, hydrogens last, ±0.1 kcal/mol)**

C=CC/C=C/C=C/C1CC1

conformer: shape | energy above the lowest (kcal/mol)
1: C1-C2-C3-C4 117°; C2-C3-C4-C5 117°; C4-C5-C6-C7 -179°; C6-C7-C8-C9 -19° | 0.00
2: C1-C2-C3-C4 118°; C2-C3-C4-C5 117°; C4-C5-C6-C7 -179°; C6-C7-C8-C9 92° | 0.00
3: C1-C2-C3-C4 11°; C2-C3-C4-C5 -116°; C4-C5-C6-C7 -179°; C6-C7-C8-C9 93° | 0.14
4: C1-C2-C3-C4 -11°; C2-C3-C4-C5 118°; C4-C5-C6-C7 -179°; C6-C7-C8-C9 91° | 0.16
5: C1-C2-C3-C4 118°; C2-C3-C4-C5 117°; C4-C5-C6-C7 -180°; C6-C7-C8-C9 34° | 0.44

C=CC/C=C/C=C\C1CC1

1: C1-C2-C3-C4 116°; C2-C3-C4-C5 117°; C4-C5-C6-C7 -179°; C6-C7-C8-C9 -77° | 0.00
2: C1-C2-C3-C4 116°; C2-C3-C4-C5 118°; C4-C5-C6-C7 179°; C6-C7-C8-C9 76° | 0.01
3: C1-C2-C3-C4 -118°; C2-C3-C4-C5 14°; C4-C5-C6-C7 -177°; C6-C7-C8-C9 -141° | 0.11
4: C1-C2-C3-C4 -10°; C2-C3-C4-C5 117°; C4-C5-C6-C7 178°; C6-C7-C8-C9 144° | 0.13
5: C1-C2-C3-C4 11°; C2-C3-C4-C5 -116°; C4-C5-C6-C7 180°; C6-C7-C8-C9 76° | 0.14

C=CC/C=C\C=C\C1CC1

1: C1-C2-C3-C4 -11°; C2-C3-C4-C5 108°; C4-C5-C6-C7 179°; C6-C7-C8-C9 -91° | 0.00
2: C1-C2-C3-C4 -10°; C2-C3-C4-C5 99°; C4-C5-C6-C7 180°; C6-C7-C8-C9 89° | 0.01
3: C1-C2-C3-C4 117°; C2-C3-C4-C5 105°; C4-C5-C6-C7 -179°; C6-C7-C8-C9 90° | 0.03
4: C1-C2-C3-C4 116°; C2-C3-C4-C5 121°; C4-C5-C6-C7 179°; C6-C7-C8-C9 -20° | 0.05
5: C1-C2-C3-C4 119°; C2-C3-C4-C5 135°; C4-C5-C6-C7 41°; C6-C7-C8-C9 89° | 2.98

C=CC/C=C/C=C\[C@@H]1CO1

1: C1-C2-C3-C4 116°; C2-C3-C4-C5 114°; C4-C5-C6-C7 178°; C6-C7-C8-C9 -149° | 0.00
2: C1-C2-C3-C4 -10°; C2-C3-C4-C5 118°; C4-C5-C6-C7 179°; C6-C7-C8-C9 -149° | 0.11
3: C1-C2-C3-C4 -117°; C2-C3-C4-C5 -120°; C4-C5-C6-C7 177°; C6-C7-C8-C9 79° | 1.18
4: C1-C2-C3-C4 115°; C2-C3-C4-C5 114°; C4-C5-C6-C7 178°; C6-C7-C8-C9 81° | 1.18
5: C1-C2-C3-C4 -10°; C2-C3-C4-C5 117°; C4-C5-C6-C7 -179°; C6-C7-C8-C9 -71° | 1.80

C=CC/C=C\C=C\[C@@H]1CO1

1: C1-C2-C3-C4 124°; C2-C3-C4-C5 -112°; C4-C5-C6-C7 -179°; C6-C7-C8-C9 -152° | 0.00
2: C1-C2-C3-C4 116°; C2-C3-C4-C5 109°; C4-C5-C6-C7 -180°; C6-C7-C8-C9 69° | 0.02
3: C1-C2-C3-C4 10°; C2-C3-C4-C5 -111°; C4-C5-C6-C7 -180°; C6-C7-C8-C9 67° | 0.03
4: C1-C2-C3-C4 -117°; C2-C3-C4-C5 -119°; C4-C5-C6-C7 -179°; C6-C7-C8-C9 69° | 0.04
5: C1-C2-C3-C4 122°; C2-C3-C4-C5 -109°; C4-C5-C6-C7 -179°; C6-C7-C8-C9 70° | 0.40

C=CC/C=C/C=C\C=O

1: C1-C2-C3-C4 116°; C2-C3-C4-C5 -10°; C4-C5-C6-C7 180°; C6-C7-C8-O9 180° | 0.00
2: C1-C2-C3-C4 -116°; C2-C3-C4-C5 -117°; C4-C5-C6-C7 179°; C6-C7-C8-O9 -179° | 0.03
3: C1-C2-C3-C4 -11°; C2-C3-C4-C5 117°; C4-C5-C6-C7 179°; C6-C7-C8-O9 179° | 0.18
4: C1-C2-C3-C4 120°; C2-C3-C4-C5 -118°; C4-C5-C6-C7 -179°; C6-C7-C8-O9 -180° | 0.47
5: C1-C2-C3-C4 115°; C2-C3-C4-C5 116°; C4-C5-C6-C7 43°; C6-C7-C8-O9 -171° | 2.96